Reaction energies (calculated, isolated molecules, 298.15 K, machine-learned potential, ±3 kJ/mol):

reaction	reaction enthalpy (kJ/mol)	Gibbs energy of reaction (kJ/mol)
COC(=O)CC(=O)ON=C[N+](=O)[O-] + ClCl = O=C(CC(=O)ON=C[N+](=O)[O-])OCCl + Cl	-114.1	-109.3
COC(=O)CC(=O)ON=C[N+](=O)[O-] + C = CCC(=O)OC + O=CON=C[N+](=O)[O-]	26.2	12.9
COC(=O)CC(=O)ON=C[N+](=O)[O-] + [H][H] = COC(=O)CC(=O)ONC[N+](=O)[O-]	-122.3	-85.8
COC(=O)CC(=O)ON=C[N+](=O)[O-] + O = CO + O=C(O)CC(=O)ON=C[N+](=O)[O-]	24.1	18.3
COC(=O)CC(=O)ON=C[N+](=O)[O-] + ClCl = COC(=O)C(Cl)C(=O)ON=C[N+](=O)[O-] + Cl	-79.5	-77.9
COC(=O)CC(=O)ON=C[N+](=O)[O-] + 3 [H][H] = COC(=O)CC(=O)ON=CN + 2 O	-536.2	-521.1
COC(=O)CC(=O)ON=C[N+](=O)[O-] + C = CC(=O)ON=C[N+](=O)[O-] + COC(C)=O	-1.9	-16.3
C=CC(CC(C=C)[Si](C)(C)C)C(=O)O + [H][H] = C=CC(CC(CC)C(=O)O)[Si](C)(C)C	-128.7	-92.4
C=CC(CC(C=C)[Si](C)(C)C)C(=O)O + C = C=CC(C)C(=O)O + C=CC(C)[Si](C)(C)C	18.0	8.7
C=CC(CC(C=C)[Si](C)(C)C)C(=O)O + C=CC=C = C=CC(CC(C1CC=CCC1)[Si](C)(C)C)C(=O)O	-144.9	-77.4
C=CC(CC(C=C)[Si](C)(C)C)C(=O)O + Br = C=CC(CC(CCBr)[Si](C)(C)C)C(=O)O	-55.4	-5.5
C=CC(CC(C=C)[Si](C)(C)C)C(=O)O + ClCl = C=CC(C(=O)O)C(Cl)C(C=C)[Si](C)(C)C + Cl	-113.0	-105.6
C=CC(CC(C=C)[Si](C)(C)C)C(=O)O + Cl = C=CC(CC(CCCl)[Si](C)(C)C)C(=O)O	-46.0	0.8
C=CC(CC(C=C)[Si](C)(C)C)C(=O)O + O = C=CC(CC(CCO)C(=O)O)[Si](C)(C)C	-33.3	12.6
C=CC(CC(C=C)[Si](C)(C)C)C(=O)O = C=CCCC(C=C)[Si](C)(C)C + O=C=O	-23.4	-70.5